Computed electron affinities of radicals (isolated molecules, 298.15 K, ±2 kJ/mol)

| radical | anion | electron affinity (kJ/mol) |
| --- | --- | --- |
| CNC(=O)C([NH])CCl | CNC(=O)C([NH-])CCl | 174.6 |
| CCc1ccc(OC)c([NH])c1 | CCc1ccc(OC)c([NH-])c1 | 146.8 |
| CCc1cccc([N]C(=O)CCN)c1 | CCc1cccc([N-]C(=O)CCN)c1 | 265.3 |
| CCc1cccc(NC(=O)[CH]CN)c1 | CCc1cccc(NC(=O)[CH-]CN)c1 | 186.9 |